Interaction energies (computed, gas phase, molecules kept rigid in the shapes that they have in contact, zero with the same shapes far apart, ±0.1 kcal/mol)

C[P@@H]S(C)(=O)=O and ClC(Cl)Cl (chloroform), S···Cl

| distance (Å) | interaction energy (kcal/mol) |
| --- | --- |
| 3.95 | -3.4 |
| 4.15 | -6.1 |
| 4.35 | -6.7 |
| 4.55 | -6.4 |
| 4.75 | -5.6 |
| 5.05 | -4.4 |
| 5.35 | -3.3 |
| 5.85 | -2.0 |
| 6.35 | -1.2 |
| 7.35 | -0.5 |
| 8.35 | -0.2 |
| 10.35 | -0.1 |

N#C[C@@H]1C[C@@H]1O and F (hydrogen fluoride), N···H

| distance (Å) | interaction energy (kcal/mol) |
| --- | --- |
| 1.54 | -4.7 |
| 1.74 | -9.1 |
| 1.94 | -10.0 |
| 2.14 | -9.5 |
| 2.34 | -8.3 |
| 2.64 | -6.2 |
| 2.94 | -4.4 |
| 3.44 | -2.2 |
| 3.94 | -1.0 |
| 4.94 | -0.2 |
| 5.94 | 0.0 |
| 7.94 | 0.0 |

C=CCCCC and OC=O, C···H

| distance (Å) | interaction energy (kcal/mol) |
| --- | --- |
| 1.83 | -3.1 |
| 2.03 | -5.3 |
| 2.23 | -5.8 |
| 2.43 | -5.5 |
| 2.63 | -5.0 |
| 2.93 | -4.1 |
| 3.23 | -3.3 |
| 3.73 | -2.2 |
| 4.23 | -1.5 |
| 5.23 | -0.7 |
| 6.23 | -0.3 |
| 8.23 | -0.1 |

CC(C)Cl and C=C (ethylene), Cl···C

| distance (Å) | interaction energy (kcal/mol) |
| --- | --- |
| 3.34 | -1.2 |
| 3.54 | -2.2 |
| 3.74 | -2.4 |
| 3.94 | -2.3 |
| 4.14 | -2.0 |
| 4.44 | -1.5 |
| 4.74 | -1.1 |
| 5.24 | -0.7 |
| 5.74 | -0.4 |
| 6.74 | -0.2 |
| 7.74 | -0.1 |
| 9.74 | 0.0 |

[NH4+] (ammonium) and c1ccc2ccccc2c1 (naphthalene), N···C

| distance (Å) | interaction energy (kcal/mol) |
| --- | --- |
| 2.70 | -15.7 |
| 2.90 | -20.8 |
| 3.10 | -22.1 |
| 3.30 | -21.3 |
| 3.50 | -19.6 |
| 3.80 | -16.6 |
| 4.10 | -13.7 |
| 4.60 | -9.9 |
| 5.10 | -7.2 |
| 6.10 | -4.1 |
| 7.10 | -2.4 |
| 9.10 | -1.1 |

SC1=C[C@@H](Cl)C1 and FC(F)F (fluoroform), Cl···H

| distance (Å) | interaction energy (kcal/mol) |
| --- | --- |
| 2.37 | -2.4 |
| 2.57 | -3.7 |
| 2.77 | -4.0 |
| 2.97 | -3.8 |
| 3.17 | -3.5 |
| 3.47 | -2.8 |
| 3.77 | -2.3 |
| 4.27 | -1.6 |
| 4.77 | -1.1 |
| 5.77 | -0.6 |
| 6.77 | -0.3 |
| 8.77 | -0.1 |